Distorted molecules: computed positions (Å) and forces (eV/Å, ±0.009); atoms in the order of the SMILES, hydrogens last

## FC(F)(F)CC(=S)c1ccc(C(F)(F)F)cc1

Energy above the relaxed shape: 0.322 eV

23
positions, forces
F 1.427 -1.815 -1.715 0.016 0.176 0.390
C 1.847 -0.929 -2.618 -0.393 -1.619 -1.467
F 1.004 -1.075 -3.678 0.527 0.275 0.489
F 3.057 -1.349 -3.027 -0.167 0.305 0.101
C 1.885 0.468 -2.151 1.421 1.074 1.248
C 0.545 0.995 -1.721 -0.269 0.772 -1.177
S -0.170 2.038 -2.773 -0.052 -0.194 0.416
C -0.061 0.588 -0.454 1.456 -0.117 0.024
C 0.740 0.062 0.572 -1.608 0.175 0.167
C 0.149 -0.288 1.789 -0.115 0.137 -0.643
C -1.211 -0.148 1.994 -0.563 1.198 -2.193
C -1.839 -0.471 3.283 -1.946 0.396 -0.110
F -1.076 -1.201 4.012 1.620 -0.909 1.606
F -2.968 -1.187 3.123 -0.297 0.137 -0.374
F -2.216 0.622 3.994 0.437 -0.232 -0.361
C -2.012 0.380 0.923 1.233 -0.319 1.417
C -1.410 0.768 -0.252 -1.095 -0.346 0.586
H 2.618 0.515 -1.295 -0.627 -0.131 -0.845
H 2.302 1.096 -2.962 -0.373 -0.465 0.433
H 1.782 -0.057 0.456 0.816 -0.161 -0.119
H 0.768 -0.700 2.537 0.474 -0.299 0.815
H -3.059 0.540 1.061 -0.465 -0.072 0.111
H -2.041 1.175 -1.010 -0.029 0.218 -0.514

## CS(=O)(=O)CNC(=O)C[SiH3]

Energy above the relaxed shape: 7.097 eV

21
positions, forces
C 1.338 -1.623 -1.099 -9.106 10.889 -1.253
S 0.017 -2.464 -0.655 -9.227 -3.493 -1.101
O -0.521 -3.474 -1.727 3.131 2.354 3.554
O 0.019 -2.654 0.793 1.021 -0.902 -1.299
C -1.435 -1.270 -0.790 -1.198 0.902 0.830
N -1.263 -0.258 0.156 3.329 4.686 -7.020
C -0.874 1.087 -0.259 -2.340 -7.312 22.630
O -0.686 1.384 -1.240 3.494 6.548 -21.181
C -0.428 2.002 1.038 -7.065 1.412 0.416
Si 1.274 2.169 1.419 2.208 2.561 -3.961
H 1.202 -1.248 -2.090 -0.236 -0.112 -0.892
H 1.365 -0.663 -0.500 0.146 -1.365 -0.141
H 2.067 -2.091 -1.069 12.318 -7.788 0.935
H -2.478 -1.568 -0.446 1.561 -1.697 -1.273
H -1.530 -0.713 -1.727 0.280 -0.831 -0.369
H -1.463 -0.253 1.016 -2.049 -1.070 8.019
H -1.168 3.076 0.890 2.661 -2.864 0.326
H -0.878 1.655 2.090 0.586 0.149 -2.207
H 2.016 2.989 0.177 -0.809 -1.195 1.589
H 1.812 0.900 1.485 0.967 -1.967 0.326
H 1.470 2.966 2.518 0.324 1.094 2.070

## OC[C@@H]1CC[C@H](C2CCC2)CC1

Energy above the relaxed shape: 2.174 eV

32
positions, forces
O 3.717 -2.285 -0.278 -0.010 -0.005 0.002
C 3.216 -0.978 -0.517 -0.010 0.002 -0.049
C 2.061 -0.596 0.391 -0.012 -0.006 0.021
C 0.875 -1.542 0.228 -0.007 0.021 -0.094
C -0.286 -1.139 1.132 -0.183 -0.070 -0.207
C -0.728 0.309 0.910 -0.312 0.183 2.840
C -1.648 0.554 -0.161 6.728 -2.278 -8.487
C -2.183 1.823 -0.680 -1.697 1.347 1.412
C -3.301 1.017 -1.376 0.025 -0.031 -0.313
C -2.804 -0.233 -0.618 -2.145 -0.110 1.444
C 0.471 1.254 1.035 -0.144 0.116 -0.240
C 1.631 0.846 0.131 0.010 -0.009 -0.088
H 4.067 -2.308 0.614 0.009 0.004 0.008
H 4.018 -0.237 -0.434 -0.005 -0.001 0.011
H 2.877 -0.982 -1.555 0.010 0.005 0.019
H 2.412 -0.660 1.431 0.012 -0.005 0.014
H 0.559 -1.526 -0.820 0.000 0.023 0.024
H 1.186 -2.565 0.442 -0.014 -0.001 0.025
H -1.134 -1.812 0.980 0.026 -0.006 0.003
H 0.023 -1.257 2.176 -0.027 0.079 -0.061
H -1.449 0.570 1.693 0.436 -0.080 1.355
H -0.795 0.262 -1.258 -1.741 0.591 2.162
H -1.669 2.593 -1.252 0.431 -0.389 0.183
H -2.536 2.253 0.259 -0.744 0.985 -0.123
H -4.330 1.332 -1.224 0.032 -0.004 0.016
H -3.111 0.928 -2.445 0.017 -0.006 0.035
H -2.810 -1.189 -1.139 0.575 0.103 0.176
H -3.320 -0.345 0.337 -1.170 -0.411 -0.087
H 0.817 1.246 2.073 -0.070 -0.044 -0.047
H 0.160 2.277 0.813 0.023 0.006 0.000
H 2.476 1.521 0.286 -0.017 0.010 0.030
H 1.341 0.945 -0.919 -0.022 -0.015 0.015

## O[C@H](Cl)CF

Energy above the relaxed shape: 0.537 eV

9
positions, forces
O -0.222 -0.058 -1.564 0.190 0.125 0.091
C 0.528 0.097 -0.420 2.209 2.675 -0.595
Cl 1.617 -1.318 -0.148 -0.047 0.127 -0.041
C -0.336 0.293 0.803 0.113 0.211 0.008
F -1.254 -0.740 0.867 0.009 -0.030 -0.035
H -0.881 -0.740 -1.390 0.018 0.004 0.026
H 1.317 1.120 -0.593 -2.498 -3.096 0.555
H 0.255 0.292 1.714 0.006 -0.005 -0.009
H -0.891 1.225 0.700 0.000 -0.008 -0.001